# Enthalpies of isomers (calculated, isolated molecules, 298.15 K)

## C12H18O3 (±0.2 kcal/mol)

isomer: relative enthalpy (kcal/mol)
CC[C@H](O)[C@H](O)Cc1ccc(OC)cc1: 0.0
CC[C@H](O)[C@@H](O)Cc1ccc(OC)cc1: 0.5

## C12H19N5O4 (±0.3 kcal/mol)

C#C[C@]1([C@H](O)CO)N[C@H](C(N)=O)CN1/C=C/[C@@H](N)C(N)=O: 0.0
C#C[C@]1([C@@H](O)CO)N[C@H](C(N)=O)CN1/C=C\[C@H](N)C(N)=O: 0.3
C#C[C@]1([C@H](O)CO)N[C@@H](C(N)=O)CN1/C=C\[C@H](N)C(N)=O: 2.7
C#C[C@]1([C@H](O)CO)N[C@H](C(N)=O)CN1/C=C\[C@H](N)C(N)=O: 3.6

## C11H15N3 (±0.2 kcal/mol)

CN(C)/C=C/C=N/c1ccc(N)cc1: 0.0
CN(C)/C=C/C=N\c1ccc(N)cc1: 2.1
CN(C)/C=C\C=N\c1ccc(N)cc1: 5.2
CN(C)/C=C\C=N/c1ccc(N)cc1: 7.6

## C5H9F3O3S (±0.5 kcal/mol)

C[S@](=O)[C@@H](O)[C@H](O)CC(F)(F)F: 0.0
COC(CS)(OC)OC(F)(F)F: 2.2
C[S@](=O)C[C@H](O)[C@@H](O)C(F)(F)F: 3.2
CO[C@](O)(C[S@](C)=O)C(F)(F)F: 8.8
COC(S)(COC(F)(F)F)OC: 10.4

## C6H10O (±0.17 kcal/mol)

C=COC/C=C/C: 0.0
C=COC/C=C\C: 1.6

## C12H17N7O2S (±0.3 kcal/mol)

CNCSC#C[C@H](C[C@@H](O)[C@H]1CNCO1)n1nnnc1C#N: 0.0
CNCSC#C[C@H](C[C@H](O)[C@H]1CNCO1)n1nnnc1C#N: 1.2
CNCSC#C[C@H](C[C@@H](O)[C@@H]1CNCO1)n1nnnc1C#N: 1.9
CNCSC#C[C@H](C[C@H](O)[C@@H]1CNCO1)n1nnnc1C#N: 2.6

## C19H33NOS2 (±0.3 kcal/mol)

C[C@H]1SCC[C@H]1O[C@@H]1CC[C@@H](N(C)[C@H]2CCS[C@H]3C[C@H]3C2)CC1: 0.0
C[C@H]1SCC[C@H]1O[C@@H]1CC[C@@H](N(C)[C@@H]2CCS[C@H]3C[C@@H]3C2)CC1: 7.9
C[C@H]1SCC[C@H]1O[C@@H]1CC[C@@H](N(C)[C@@H]2CCS[C@@H]3C[C@H]3C2)CC1: 8.7
C[C@H]1SCC[C@H]1O[C@@H]1CC[C@H](N(C)[C@H]2CCS[C@H]3C[C@@H]3C2)CC1: 9.0

## C13H12O2S (±0.7 kcal/mol)

CSc1cccc2ccc(OC(C)=O)cc12: 0.0
COC(=O)c1ccc2cccc(SC)c2c1: 0.0
C=Cc1ccc2cccc(S(C)(=O)=O)c2c1: 23.7
C=Cc1cccc2ccc(S(C)(=O)=O)cc12: 24.0
C[S@](=O)c1ccc(Oc2ccccc2)cc1: 37.7